## Conformers, calculated (isolated molecules, atoms numbered as in the SMILES, hydrogens last, machine-learned potential, ±0.4 kJ/mol)

### O=C(NNc1nn[nH]n1)Nc1nnns1

conformer,shape,ΔE (kJ/mol)
1,O1-C2-N3-N4 164°; C2-N3-N4-C5 -95°; N3-N4-C5-N6 -159°; O1-C2-N10-C11 0°; C2-N10-C11-N12 180°,0.00
2,O1-C2-N3-N4 163°; C2-N3-N4-C5 -94°; N3-N4-C5-N6 23°; O1-C2-N10-C11 -1°; C2-N10-C11-N12 -179°,2.34
3,O1-C2-N3-N4 -17°; C2-N3-N4-C5 -57°; N3-N4-C5-N6 -28°; O1-C2-N10-C11 -1°; C2-N10-C11-N12 -178°,8.84
4,O1-C2-N3-N4 -12°; C2-N3-N4-C5 -60°; N3-N4-C5-N6 -26°; O1-C2-N10-C11 175°; C2-N10-C11-N12 4°; hydrogen bond N3-H···N12 1.98 Å,13.95

### O=C(NO)[C@]12CCCC[C@]13CCC[C@]3(B(O)O)CO[C@H]2B(O)O

conformer,shape,ΔE (kJ/mol)
1,O1-C2-N3-O4 -9°; C2-N3-O4-H25 3°; O1-C2-C5-C6 64°; C13-C14-B15-O16 -152°; C14-B15-O16-H40 -3°; C2 on C5 axial; C20 on C5 equatorial; C11 on C10 equatorial; C14 on C10 axial; C2 on C5 equatorial; C6 on C5 axial; C9 on C10 equatorial; C11 on C10 axial; C13 on C14 equatorial; B15 on C14 axial; B21 on C20 equatorial; hydrogen bond N3-H···O22 1.92 Å; hydrogen bond O4-H···O1 1.87 Å; hydrogen bond O16-H···O19 2.00 Å; hydrogen bond O23-H···O19 2.07 Å,0.00
2,O1-C2-N3-O4 -10°; C2-N3-O4-H25 6°; O1-C2-C5-C6 -120°; C13-C14-B15-O16 -152°; C14-B15-O16-H40 -2°; C2 on C5 axial; C20 on C5 equatorial; C11 on C10 equatorial; C14 on C10 axial; C2 on C5 equatorial; C6 on C5 axial; C9 on C10 equatorial; C11 on C10 axial; C13 on C14 equatorial; B15 on C14 axial; B21 on C20 equatorial; hydrogen bond O4-H···O1 1.91 Å; hydrogen bond O16-H···O19 1.97 Å; hydrogen bond O22-H···O19 2.11 Å; hydrogen bond O23-H···O1 1.88 Å,3.60
3,O1-C2-N3-O4 6°; C2-N3-O4-H25 -3°; O1-C2-C5-C6 -124°; C13-C14-B15-O16 -153°; C14-B15-O16-H40 -1°; C2 on C5 axial; C20 on C5 equatorial; C11 on C10 equatorial; C14 on C10 axial; C2 on C5 equatorial; C6 on C5 axial; C9 on C10 equatorial; C11 on C10 axial; C13 on C14 equatorial; B15 on C14 axial; B21 on C20 equatorial; hydrogen bond O4-H···O1 1.91 Å; hydrogen bond O16-H···O19 1.93 Å; hydrogen bond O22-H···O1 1.89 Å,6.51
4,O1-C2-N3-O4 8°; C2-N3-O4-H25 -4°; O1-C2-C5-C6 -134°; C13-C14-B15-O16 -126°; C14-B15-O16-H40 175°; hydrogen bond O4-H···O1 1.92 Å; hydrogen bond O22-H···O1 1.95 Å; hydrogen bond O23-H···O19 2.08 Å,56.08
5,O1-C2-N3-O4 -11°; C2-N3-O4-H25 6°; O1-C2-C5-C6 165°; C13-C14-B15-O16 -106°; C14-B15-O16-H40 176°; hydrogen bond O4-H···O1 1.88 Å,89.33